Calculated forces (±0.009 eV/Å), one bond to hydrogen stretched or pressed. Atoms in the order of the SMILES, hydrogens last

molecule                       bond     relaxed length (Å)  length (Å)  force on H, away from its neighbour (eV/Å)  energy above the relaxed shape (eV)
C=CCC/C=C\S                    C4–H13   1.092               1.419       -4.325                                      0.965
C=C(C)/C=C\[C@H](C=O)C(C)(C)C  C11–H26  1.091               1.201       -2.631                                      0.160